**Bond dissociation enthalpies, calculated (isolated molecules, 298.15 K, some bonds left out, ±2 kJ/mol)**

CN(C)c1ccc(C=O)o1:

bond: radicals formed, bond dissociation enthalpy (kJ/mol)
C-H: CN(C)c1[c]cc(C=O)o1 + [H], 504
C-H: CN(C)c1c[c]c(C=O)o1 + [H], 500
C-C: CN(C)c1cc[c]o1 + [CH]=O, 458
C-N: C[N]C + O=Cc1cc[c]o1, 447
C-H: [CH2]N(C)c1ccc(C=O)o1 + [H], 384
C-H: CN(C)c1ccc([C]=O)o1 + [H], 378
C-N: [CH3] + C[N]c1ccc(C=O)o1, 262

C=Cc1ccc(C(=O)OC)nc1:

C-C: [CH]=C + COC(=O)c1cc[c]cn1, 489
C-H: C=Cc1c[c]c(C(=O)OC)nc1 + [H], 480
C-H: C=Cc1[c]cc(C(=O)OC)nc1 + [H], 468
C-H: [CH]=Cc1ccc(C(=O)OC)nc1 + [H], 465
C-H: C=Cc1[c]nc(C(=O)OC)cc1 + [H], 445
C-H: C=[C]c1ccc(C(=O)OC)nc1 + [H], 428
C-C: C=Cc1cc[c]nc1 + CO[C]=O, 421
C-O: C=Cc1ccc([C]=O)nc1 + C[O], 420
C-H: [CH2]OC(=O)c1ccc(C=C)cn1 + [H], 414
C-O: C=Cc1ccc(C([O])=O)nc1 + [CH3], 366

CCc1nnnn1C(O)S(N)(=O)=O:

C-C: [CH2]C + NS(=O)(=O)C(O)n1[c]nnn1, 487
N-H: CCc1nnnn1C(O)S([NH])(=O)=O + [H], 458
C-H: [CH2]Cc1nnnn1C(O)S(N)(=O)=O + [H], 425
C-O: CCc1nnnn1[CH]S(N)(=O)=O + [OH], 392
C-H: CCc1nnnn1[C](O)S(N)(=O)=O + [H], 388
C-H: C[CH]c1nnnn1C(O)S(N)(=O)=O + [H], 379
C-N: CCC1=NN=N[N]1 + NS(=O)(=O)[CH]O, 369
C-C: [CH3] + [CH2]c1nnnn1C(O)S(N)(=O)=O, 346
N-S: CCc1nnnn1C(O)[S](=O)=O + [NH2], 328
C-S: CCc1nnnn1[CH]O + N[S](=O)=O, 267

CC(C)(C)CNC(=O)C(N)CF:

C-F: [CH2]C(N)C(=O)NCC(C)(C)C + [F], 475
N-H: CC(C)(C)C[N]C(=O)C(N)CF + [H], 454
C-H: [CH2]C(C)(C)CNC(=O)C(N)CF + [H], 428
C-N: [CH2]C(C)(C)C + [NH]C(=O)C(N)CF, 422
N-H: CC(C)(C)CNC(=O)C([NH])CF + [H], 422
C-H: CC(C)(C)CNC(=O)C(N)[CH]F + [H], 420
C-N: CC(C)(C)C[NH] + NC([C]=O)CF, 416
C-H: CC(C)(C)[CH]NC(=O)C(N)CF + [H], 395
C-C: [CH3] + C[C](C)CNC(=O)C(N)CF, 370
C-H: CC(C)(C)CNC(=O)[C](N)CF + [H], 364
C-N: CC(C)(C)CNC(=O)[CH]CF + [NH2], 356
C-C: CC(C)(C)CN[C]=O + N[CH]CF, 341
C-C: C[C](C)C + [CH2]NC(=O)C(N)CF, 341
C-C: CC(C)(C)CNC(=O)[CH]N + [CH2]F, 333

N=Cc1ccccc1:

C-H: N=Cc1[c]cccc1 + [H], 473
C-H: N=Cc1cc[c]cc1 + [H], 472
C-H: N=Cc1c[c]ccc1 + [H], 471
C-C: [CH]=N + [c]1ccccc1, 438
C-H: N=[C]c1ccccc1 + [H], 406
N-H: [N]=Cc1ccccc1 + [H], 382